Computed enthalpies of homolysis (gas phase, 298.15 K, from a machine-learned potential, ±2 kJ/mol):

CS(=O)(=O)c1coc(Cl)n1:

| bond | radicals formed | enthalpy of homolysis (kJ/mol) |
| --- | --- | --- |
| C-H | CS(=O)(=O)c1[c]oc(Cl)n1 + hydrogen atom, [H] | 519.3 |
| C-H | [CH2]S(=O)(=O)c1coc(Cl)n1 + hydrogen atom, [H] | 438.8 |
| C-Cl | CS(=O)(=O)c1co[c]n1 + chlorine atom, [Cl] | 417.3 |
| C-S | C[S](=O)=O + Clc1n[c]co1 | 358.5 |
| C-S | methyl radical, [CH3] + O=[S](=O)c1coc(Cl)n1 | 311.8 |

C#CCCCC(F)(F)F:

| bond | radicals formed | enthalpy of homolysis (kJ/mol) |
| --- | --- | --- |
| C-H | [C]#CCCCC(F)(F)F + hydrogen atom, [H] | 558.2 |
| C-F | C#CCCC[C](F)F + fluorine atom, [F] | 534.3 |
| C-C | [C]#C + [CH2]CCC(F)(F)F | 524.5 |
| C-H | C#CCC[CH]C(F)(F)F + hydrogen atom, [H] | 428.1 |
| C-C | C#CCC[CH2] + F[C](F)F | 425.8 |
| C-H | C#CC[CH]CC(F)(F)F + hydrogen atom, [H] | 421.1 |
| C-C | C#CC[CH2] + [CH2]C(F)(F)F | 393.3 |
| C-H | C#C[CH]CCC(F)(F)F + hydrogen atom, [H] | 373.3 |
| C-C | C#C[CH2] + [CH2]CC(F)(F)F | 332.6 |

CC(C)C1CCN(N)C(=O)C1:

| bond | radicals formed | enthalpy of homolysis (kJ/mol) |
| --- | --- | --- |
| C-H | [CH2]C(C)C1CCN(N)C(=O)C1 + hydrogen atom, [H] | 424.2 |
| C-H | CC(C)C1[CH]CN(N)C(=O)C1 + hydrogen atom, [H] | 418.1 |
| C-H | CC(C)[C]1CCN(N)C(=O)C1 + hydrogen atom, [H] | 406.6 |
| C-H | C[C](C)C1CCN(N)C(=O)C1 + hydrogen atom, [H] | 404.1 |
| C-H | CC(C)C1[CH]C(=O)N(N)CC1 + hydrogen atom, [H] | 392.6 |
| C-H | CC(C)C1C[CH]N(N)C(=O)C1 + hydrogen atom, [H] | 382.6 |
| C-C | methyl radical, [CH3] + C[CH]C1CCN(N)C(=O)C1 | 366.5 |
| C-C | isopropyl radical, C[CH]C + NN1CC[CH]CC1=O | 360.7 |
| N-H | CC(C)C1CCN([NH])C(=O)C1 + hydrogen atom, [H] | 346.1 |
| N-N | CC(C)C1CC[N]C(=O)C1 + amino radical, [NH2] | 315.2 |

CN=C(C)CF:

| bond | radicals formed | enthalpy of homolysis (kJ/mol) |
| --- | --- | --- |
| C-F | [CH2]C(C)=NC + fluorine atom, [F] | 420.3 |
| C-H | [CH2]C(CF)=NC + hydrogen atom, [H] | 381.4 |
| C-C | CN=[C]CF + methyl radical, [CH3] | 371.7 |
| C-H | CN=C(C)[CH]F + hydrogen atom, [H] | 371.4 |
| C-H | [CH2]N=C(C)CF + hydrogen atom, [H] | 365.1 |
| C-C | C[C]=NC + [CH2]F | 363.8 |
| C-N | methyl radical, [CH3] + CC(=[N])CF | 307.1 |

CC(C)CCC(C)C#N:

| bond | radicals formed | enthalpy of homolysis (kJ/mol) |
| --- | --- | --- |
| C-C | C[CH]CCC(C)C + [C]#N | 502.4 |
| C-H | [CH2]C(C#N)CCC(C)C + hydrogen atom, [H] | 431.6 |
| C-H | [CH2]C(C)CCC(C)C#N + hydrogen atom, [H] | 425.0 |
| C-H | CC(C#N)[CH]CC(C)C + hydrogen atom, [H] | 416.9 |
| C-H | CC(C)[CH]CC(C)C#N + hydrogen atom, [H] | 416.8 |
| C-H | C[C](C)CCC(C)C#N + hydrogen atom, [H] | 403.6 |
| C-C | [CH2]C(C)C + [CH2]C(C)C#N | 380.3 |
| C-H | C[C](C#N)CCC(C)C + hydrogen atom, [H] | 375.8 |
| C-C | methyl radical, [CH3] + C[CH]CCC(C)C#N | 367.0 |
| C-C | isopropyl radical, C[CH]C + [CH2]CC(C)C#N | 366.6 |
| C-C | CC(C)CC[CH]C#N + methyl radical, [CH3] | 342.8 |
| C-C | [CH2]CC(C)C + C[CH]C#N | 341.2 |

NCNC(=O)OCC(N)=O:

| bond | radicals formed | enthalpy of homolysis (kJ/mol) |
| --- | --- | --- |
| N-H | [NH]C(=O)COC(=O)NCN + hydrogen atom, [H] | 471.0 |
| N-H | NC[N]C(=O)OCC(N)=O + hydrogen atom, [H] | 450.0 |
| C-N | [NH]CN + NC(=O)CO[C]=O | 428.9 |
| N-H | [NH]CNC(=O)OCC(N)=O + hydrogen atom, [H] | 423.1 |
| C-N | NCNC(=O)OC[C]=O + amino radical, [NH2] | 416.6 |
| C-O | NCN[C]=O + NC(=O)C[O] | 406.8 |
| C-H | N[CH]NC(=O)OCC(N)=O + hydrogen atom, [H] | 392.0 |
| C-N | [CH2]N + [NH]C(=O)OCC(N)=O | 388.3 |
| C-H | NCNC(=O)O[CH]C(N)=O + hydrogen atom, [H] | 385.7 |
| C-C | [CH2]OC(=O)NCN + N[C]=O | 357.1 |
| C-O | NCNC([O])=O + [CH2]C(N)=O | 355.8 |
| C-N | amino radical, [NH2] + [CH2]NC(=O)OCC(N)=O | 347.6 |